Calculated positions (Å) and forces (kJ/mol/Å, ±0.9), distorted molecules. Atoms in the order of the SMILES, hydrogens last

## CCCC(=O)NCS(C)(=O)=O

Energy above the relaxed shape: 25.9 kJ/mol

24
positions, forces
C 2.453 -0.930 -0.765 30.7 -6.1 -30.7
C 2.756 0.007 0.395 19.5 -43.6 -82.3
C 1.569 0.049 1.291 110.2 264.1 329.3
C 0.382 0.765 0.758 -46.7 -33.5 -74.3
O 0.453 1.630 -0.095 0.9 16.9 7.7
N -0.819 0.346 1.261 -4.5 4.2 10.3
C -2.053 0.868 0.770 0.1 5.6 5.9
S -2.835 -0.226 -0.417 0.9 -1.3 -0.5
C -1.766 -0.176 -1.820 -1.3 -0.5 -0.3
O -4.090 0.368 -0.769 0.8 -0.2 0.4
O -2.788 -1.550 0.139 0.1 0.6 -0.3
H 1.630 -0.545 -1.367 0.2 1.3 1.7
H 3.315 -1.038 -1.420 -1.1 -3.7 -6.1
H 2.180 -1.923 -0.407 0.7 0.5 1.7
H 3.636 -0.344 0.935 -10.6 0.1 7.5
H 2.983 1.002 0.018 -7.8 1.6 4.7
H 1.333 -0.876 1.766 -26.9 -87.7 -2.6
H 1.879 0.726 2.234 -64.3 -120.4 -168.6
H -0.849 -0.475 1.840 -0.8 0.4 -3.2
H -1.880 1.828 0.291 -0.6 0.2 -0.2
H -2.799 0.968 1.558 -0.6 0.9 -0.5
H -2.226 -0.830 -2.557 0.3 0.5 -0.5
H -0.786 -0.549 -1.539 0.4 0.4 0.8
H -1.708 0.845 -2.185 0.2 -0.7 0.0

Bond to hydrogen, length, relaxed length, force on H away from its neighbour:
C1–H12 1.090 1.090 -0.6
C1–H13 1.088 1.088 3.2
C1–H14 1.090 1.090 -0.1
C2–H15 1.091 1.091 -4.9
C2–H16 1.088 1.088 -1.8
C3–H17 1.066 1.093 80.9
C3–H18 1.202 1.092 -216.8
N6–H19 1.005 1.005 -2.1
C7–H20 1.087 1.087 0.2
C7–H21 1.090 1.090 0.1
C9–H22 1.087 1.087 -0.1
C9–H23 1.086 1.086 0.4
C9–H24 1.086 1.086 -0.6

## COc1ccc([C@H]2CC[C@@H]2OC(C)=O)cc1

Energy above the relaxed shape: 95.0 kJ/mol

32
positions, forces
C 4.152 1.305 -3.089 3.1 0.7 -1.0
O 4.134 0.461 -1.956 -1.2 -0.5 -0.3
C 2.998 0.460 -1.207 0.1 0.1 1.8
C 3.006 -0.375 -0.090 -2.4 2.3 -2.7
C 1.896 -0.437 0.735 -0.2 -0.4 -0.4
C 0.753 0.325 0.477 -3.1 1.8 0.5
C -0.440 0.250 1.378 5.1 -3.2 1.6
C -1.092 1.538 1.951 -6.2 -18.6 20.5
C -2.468 0.839 1.836 -64.0 -174.0 291.7
C -1.820 -0.088 0.803 -5.7 -24.1 32.2
O -2.128 -1.480 0.836 5.2 3.0 -5.7
C -3.319 -1.813 0.304 -5.5 1.7 -1.7
C -3.540 -3.295 0.370 4.1 2.0 -0.7
O -4.087 -1.008 -0.159 4.0 -2.4 1.1
C 0.763 1.150 -0.643 1.1 0.6 -0.8
C 1.869 1.226 -1.487 2.4 -2.1 2.1
H 5.129 1.177 -3.543 -2.3 0.0 1.0
H 3.379 1.023 -3.806 -0.8 -0.5 -0.1
H 4.017 2.350 -2.805 0.2 0.1 -0.1
H 3.888 -0.965 0.111 1.5 -0.6 0.4
H 1.913 -1.091 1.597 0.0 -0.1 0.8
H -0.244 -0.441 2.200 -2.1 2.4 -1.7
H -0.762 1.860 2.934 1.7 1.7 -0.7
H -1.002 2.367 1.252 -6.0 3.1 -3.0
H -3.330 1.418 1.520 -10.0 -14.1 25.8
H -2.774 0.118 3.015 91.2 215.9 -360.7
H -1.949 0.288 -0.211 -5.5 4.6 0.3
H -2.768 -3.801 -0.206 -1.4 0.3 0.7
H -3.457 -3.632 1.400 -0.2 -0.7 1.4
H -4.519 -3.533 -0.027 -2.2 0.0 -1.1
H -0.104 1.756 -0.875 -0.4 -0.1 0.0
H 1.837 1.880 -2.345 -0.5 0.9 -1.6

Bond to hydrogen, length, relaxed length, force on H away from its neighbour:
C1–H17 1.085 1.085 -2.5
C1–H18 1.091 1.091 0.8
C1–H19 1.091 1.091 0.0
C4–H20 1.080 1.080 1.6
C5–H21 1.082 1.082 0.7
C7–H22 1.092 1.092 -3.2
C8–H23 1.086 1.086 0.4
C8–H24 1.088 1.088 3.8
C9–H25 1.085 1.085 -7.1
C9–H26 1.415 1.088 -430.1
C10–H27 1.089 1.089 2.0
C13–H28 1.088 1.088 -1.5
C13–H29 1.087 1.087 1.5
C13–H30 1.083 1.083 2.4
C15–H31 1.083 1.083 0.3
C16–H32 1.079 1.079 1.8

## C=CS(=O)(=O)CCOC(F)(F)F

Energy above the relaxed shape: 26.0 kJ/mol

19
positions, forces
C 2.632 -1.323 -0.974 8.8 -89.3 180.2
C 1.758 -0.443 -0.510 -40.7 156.4 -188.4
S 1.239 -0.409 1.119 39.7 157.8 194.6
O 1.349 0.978 1.625 -24.1 -228.6 -95.5
O 1.890 -1.492 1.812 -15.6 26.8 -6.4
C -0.503 -0.828 1.098 122.1 18.6 82.3
C -1.371 0.285 0.696 -121.0 83.4 -3.8
O -1.156 0.537 -0.711 40.9 -95.1 63.4
C -1.882 1.501 -1.240 54.6 162.6 32.4
F -1.646 2.705 -0.668 23.3 -13.3 11.3
F -1.565 1.615 -2.502 9.4 -15.0 -79.6
F -3.167 1.325 -1.119 -137.1 -55.9 -2.6
H 3.002 -1.329 -1.960 21.6 15.7 -90.0
H 3.004 -2.082 -0.266 -14.7 33.6 -50.6
H 1.344 0.394 -1.121 36.5 -83.4 53.1
H -0.635 -1.091 2.150 -25.2 4.8 -6.3
H -0.601 -1.703 0.506 -19.7 -76.9 -56.4
H -1.153 1.198 1.259 8.8 -17.9 -9.6
H -2.422 0.005 0.881 32.3 15.7 -28.3

Bond to hydrogen, length, relaxed length, force on H away from its neighbour:
C1–H13 1.053 1.080 91.8
C1–H14 1.103 1.081 -60.6
C2–H15 1.116 1.079 -105.2
C6–H16 1.092 1.091 -4.2
C6–H17 1.061 1.089 96.7
C7–H18 1.095 1.089 -18.1
C7–H19 1.103 1.089 -39.5

## Cc1ccc([C@H]2NC(=O)NC2=O)cc1

Energy above the relaxed shape: 286.7 kJ/mol

24
positions, forces
C 1.936 -1.583 -3.048 1.8 -2.9 -3.1
C 1.124 -1.145 -1.864 -0.7 3.0 4.6
C 1.650 -0.267 -0.918 2.5 -2.3 -3.2
C 0.891 0.163 0.163 -5.1 0.4 8.6
C -0.417 -0.286 0.325 39.4 9.3 23.8
C -1.279 0.206 1.461 -318.5 29.2 -410.0
N -0.781 0.720 2.556 977.9 -1146.3 848.4
C -0.532 1.895 2.909 -143.0 559.6 -72.1
O 0.098 2.492 3.745 35.5 -75.2 14.4
N -1.413 2.463 1.981 -80.9 291.8 -91.2
C -1.937 1.548 1.104 -116.3 66.9 -158.5
O -2.736 1.747 0.228 -14.2 20.5 -6.2
C -0.951 -1.166 -0.612 -6.0 0.1 3.4
C -0.188 -1.588 -1.693 -1.0 3.2 5.8
H 3.000 -1.575 -2.819 0.4 0.2 0.6
H 1.662 -2.588 -3.365 -0.1 2.2 1.0
H 1.776 -0.914 -3.894 -0.7 0.3 -0.3
H 2.667 0.085 -1.027 1.0 0.3 0.0
H 1.323 0.848 0.882 0.6 1.3 0.1
H -2.075 -0.513 1.657 -2.1 -7.0 -4.2
H 0.174 -0.024 3.046 -353.4 247.2 -139.0
H -1.630 3.445 1.978 -14.5 -0.9 -22.7
H -1.967 -1.519 -0.497 -1.4 -0.2 0.2
H -0.615 -2.276 -2.411 -1.3 -0.8 -0.4

Bond to hydrogen, length, relaxed length, force on H away from its neighbour:
C1–H15 1.088 1.088 0.5
C1–H16 1.089 1.089 -2.3
C1–H17 1.090 1.090 0.5
C3–H18 1.082 1.082 1.0
C4–H19 1.083 1.083 1.1
C6–H20 1.090 1.090 5.4
N7–H21 1.306 1.005 -451.4
N10–H22 1.006 1.006 2.3
C13–H23 1.082 1.082 1.4
C14–H24 1.082 1.082 1.3